Computed enthalpies of isomers of C13H14ClN7O2S (isolated molecules, 298.15 K, ±1.4 kJ/mol):

{"isomer": "C=Cc1nnc(CSc2ccn[nH]2)cc1N(C)[C@@H]1N[C@]1(Cl)[N+](=O)[O-]", "enthalpy_above_the_lowest_of_these_kj_per_mol": 1.6}
{"isomer": "C=Cc1nnc(CSc2ccn[nH]2)cc1N(C)[C@@H]1N[C@@]1(Cl)[N+](=O)[O-]", "enthalpy_above_the_lowest_of_these_kj_per_mol": 0.0}